## Fish of single atoms of H and Li, H6Li8, computed

Start (Å):
H 2.80 0.57 0.01
H 1.50 1.18 -0.08
Li 0.29 1.95 -0.07
H -0.82 1.25 0.07
Li -2.03 0.29 -0.02
Li -3.00 -0.66 -0.07
H -4.03 -1.48 0.09
Li -4.09 -0.00 0.03
H -4.07 1.44 -0.07
H -2.98 0.57 -0.03
Li -0.96 -1.25 0.06
Li 0.22 -2.00 0.02
Li 1.49 -1.32 0.01
Li 2.76 -0.70 -0.02

Relaxed: H6Li8
Energy released: 671 kcal/mol, ±2%

Relaxed positions (Å):
H 2.09 2.66 0.14
H 2.65 0.08 -0.25
Li 1.02 1.24 0.06
H -0.45 0.30 0.09
Li -2.22 0.73 0.08
Li -4.31 -1.36 -0.01
H -5.69 -0.38 -0.02
Li -5.10 1.23 0.03
H -3.53 1.86 0.06
H -2.62 -1.13 0.08
Li -0.89 -1.45 0.09
Li 0.67 -4.04 -0.04
Li 2.08 -1.53 -0.26
Li 3.39 1.63 -0.13

Heated to 2200 K, 1.5 ps at each temperature: H6Li7 and Li

---

## Spiral of single atoms of Mg and O, Mg13O16

Start (Å):
Mg -0.43 1.11 -0.06
O -1.74 -0.03 -0.10
O -1.36 -1.82 -0.03
O 0.23 -2.79 0.02
Mg 2.00 -2.41 0.03
O 3.38 -1.10 0.03
O 3.66 0.69 -0.05
O 2.97 2.37 0.01
Mg 1.82 3.79 0.01
O -0.02 4.57 0.05
O -1.67 4.36 0.03
O -3.51 3.44 0.01
O -4.63 2.08 0.00
Mg -5.33 0.36 0.04
Mg -5.40 -1.40 -0.00
Mg -4.74 -3.10 -0.04
O -3.58 -4.66 0.09
Mg -2.00 -5.69 -0.04
O -0.33 -6.21 -0.03
Mg 1.69 -6.30 0.06
Mg 3.43 -5.59 0.02
Mg 4.82 -4.64 -0.01
Mg 6.02 -3.25 0.04
Mg 6.90 -1.48 -0.06
O 7.03 0.21 -0.04
O 7.03 2.12 -0.11
O 6.32 3.89 0.01
O 5.38 5.35 -0.02
Mg 4.04 6.79 -0.03

Relaxed: Mg8O12 and Mg5O4
Energy released: 6008 kJ/mol, ±2%

Heated to 2200 K, 1.5 ps at each temperature: Mg13O14 and O2